## Geometry and vibrations (calculated, isolated molecules, Å, at the energy minimum)

### N#CC/C=C\C(=O)CCc1ccccc1, C13H13NO

28
N#CC/C=C\C(=O)CCc1ccccc1 C13H13NO
H 2.3874 -0.0525 0.9526
N 0.5535 -0.7224 -4.0368
C 1.0084 1.6438 0.7533
H 2.6454 -0.5693 -1.3451
C -1.6243 -1.1229 -1.1394
C -0.8743 -2.5509 0.6445
H -0.5949 -3.5301 1.0076
H -1.4903 0.7998 2.9434
H 0.4617 2.3559 2.6826
C 1.3442 0.9826 -2.2114
H -1.8909 0.9461 -0.6271
C -1.2507 -2.3821 -0.6845
H -1.6229 1.8503 1.5362
C -0.8533 -1.4612 1.5070
C 1.8856 0.5709 0.2243
C -1.0733 1.0095 1.9581
C 0.4009 1.4236 2.1222
H -1.9164 -0.9868 -2.1709
C -1.6058 -0.0361 -0.2707
C -1.2094 -0.1892 1.0573
H -1.2559 -3.2250 -1.3605
C 2.0186 0.2706 -1.0725
H -0.5530 -1.5976 2.5389
O 0.7266 2.6338 0.1022
H 2.0390 1.6872 -2.6730
C 0.9026 0.0363 -3.2377
H 0.9447 0.6483 2.6619
H 0.4970 1.5673 -1.8624

Vibrational wavenumbers, cm⁻¹: 24, 34, 46, 73, 80, 117, 140, 187, 201, 278, 340, 351, 358, 383, 413, 447, 501, 536, 567, 628, 641, 674, 713, 758, 766, 787, 839, 862, 909, 925, 953, 965, 979, 990, 1005, 1010, 1013, 1019, 1051, 1060, 1095, 1129, 1175, 1199, 1203, 1218, 1227, 1240, 1264, 1314, 1328, 1346, 1368, 1369, 1444, 1455, 1484, 1488, 1498, 1534, 1632, 1653, 1675, 1738, 2299, 3054, 3058, 3058, 3104, 3119, 3130, 3162, 3167, 3168, 3187, 3188, 3198, 3210
Zero-point energy: 597 kJ/mol
Entropy at 298.15 K (vibrations below 60 cm^-1 counted as 60): 498.3 J/(mol K)
Rotational constants (GHz): 0.724, 0.616, 0.403

### C=CC[C@@H](O)/C=C/C(C)=O, C8H12O2

22
C=CC[C@@H](O)/C=C/C(C)=O C8H12O2
C 1.2815 2.5771 -0.9510
C 1.0776 1.1678 -0.5219
H 1.7702 2.2444 -3.0031
H -0.2274 1.6969 1.0112
H -2.0996 -0.0440 1.3387
H 1.5926 0.3803 -1.0546
C -1.5193 -0.8138 0.8266
H -2.1056 -3.1774 -0.4459
C -0.0261 -0.4945 0.9924
H -1.8195 -2.2646 2.4625
H -1.7585 -0.7708 -0.2369
C 0.2695 0.8797 0.4992
H -2.2720 -4.2070 1.0812
O 0.7550 3.5106 -0.3783
C -1.8369 -2.1653 1.3821
H 3.1622 2.3607 -1.9431
H 0.2139 -0.5294 2.0641
H 0.4135 -2.3007 0.4686
C -2.0781 -3.2428 0.6341
O 0.7708 -1.4257 0.2903
C 2.1761 2.7805 -2.1444
H 2.2601 3.8381 -2.3719

Vibrational wavenumbers, cm⁻¹: 38, 61, 82, 105, 123, 146, 163, 249, 269, 315, 386, 421, 445, 462, 567, 590, 637, 695, 836, 889, 908, 948, 950, 955, 985, 1013, 1024, 1039, 1047, 1125, 1164, 1198, 1248, 1267, 1284, 1316, 1329, 1338, 1369, 1397, 1439, 1455, 1473, 1483, 1484, 1689, 1694, 1758, 2971, 3041, 3044, 3098, 3110, 3141, 3150, 3164, 3166, 3199, 3238, 3798
Zero-point energy: 484 kJ/mol
Entropy at 298.15 K (vibrations below 60 cm^-1 counted as 60): 447.3 J/(mol K)
Rotational constants (GHz): 3.693, 0.501, 0.473

### C=CC[C@@H](O)/C=C\C(C)=O, C8H12O2

22
C=CC[C@@H](O)/C=C\C(C)=O C8H12O2
C 1.2963 -1.5255 3.2328
C -1.3191 0.6007 -1.4319
C -0.1634 1.4445 -1.8117
C 0.1516 -0.2132 1.4370
H 2.3164 -0.5009 1.7201
H 0.8345 -0.8466 -0.4994
H 0.3444 -2.6509 0.9942
H -0.7424 -0.3350 2.0513
H -2.2677 0.8461 -1.8926
H 0.5268 2.9255 -3.1868
H 2.1924 -1.9081 3.6998
C 1.3517 -0.7442 2.1531
C -0.0579 -0.9706 0.1171
H -2.1627 -1.0199 -0.4173
H 0.2820 0.8427 1.2033
C -0.3831 2.3727 -2.9779
H -1.1941 3.0652 -2.7492
H -0.6851 1.8027 -3.8568
O -0.3137 -2.3474 0.3614
C -1.2578 -0.4538 -0.6072
H 0.3474 -1.7826 3.6860
O 0.9033 1.3988 -1.2254

Vibrational wavenumbers, cm⁻¹: 40, 60, 90, 109, 129, 154, 196, 258, 312, 359, 382, 420, 437, 450, 521, 614, 659, 711, 758, 847, 894, 945, 947, 979, 1009, 1013, 1031, 1044, 1060, 1097, 1141, 1215, 1226, 1263, 1285, 1297, 1325, 1357, 1390, 1402, 1452, 1462, 1476, 1481, 1484, 1672, 1688, 1745, 3043, 3046, 3056, 3112, 3113, 3140, 3151, 3159, 3167, 3179, 3235, 3794
Zero-point energy: 485 kJ/mol
Entropy at 298.15 K (vibrations below 60 cm^-1 counted as 60): 441.8 J/(mol K)
Rotational constants (GHz): 2.773, 0.667, 0.579

### Cc1ccc(N(C(=O)O)C2CCC2)cc1, C12H15NO2

30
Cc1ccc(N(C(=O)O)C2CCC2)cc1 C12H15NO2
H 1.0257 -1.2877 -1.7688
H 4.4653 2.0006 -1.5020
H -1.9005 -0.6801 1.8882
C 1.8674 1.6313 0.6002
H -1.7707 0.7724 -0.8018
C 0.5607 -0.3262 0.0846
H -4.2232 0.3405 0.9922
C -0.2783 -2.5356 0.7071
C 3.6570 2.4845 -0.9566
H -2.8151 -1.6922 -0.8305
H -3.5670 -2.0823 0.7320
H 0.9944 -3.8724 0.6617
H 0.3271 0.8352 1.8697
C 1.2639 -0.4677 -1.1071
C -3.0516 -1.3155 0.1641
O -1.1135 -3.2806 1.1725
H -4.2298 0.3748 -0.7795
C -1.7964 -0.6912 0.8007
H 4.0774 2.9579 -0.0715
H 2.8216 0.3032 -2.3515
C -3.6481 0.1073 0.0981
H -2.0238 1.5613 0.7675
C 2.2732 0.4300 -1.4270
C -2.2080 0.6591 0.1896
C 0.8667 0.7275 0.9387
H 2.0985 2.4452 1.2750
H 3.2531 3.2719 -1.5944
O 0.9783 -2.9424 0.4115
C 2.5882 1.4962 -0.5841
N -0.4925 -1.2249 0.4213

Vibrational wavenumbers, cm⁻¹: 16, 35, 51, 64, 89, 100, 150, 180, 189, 294, 314, 340, 384, 400, 419, 446, 507, 542, 547, 600, 644, 658, 724, 730, 783, 790, 810, 833, 844, 865, 928, 937, 958, 964, 982, 998, 1009, 1019, 1041, 1065, 1098, 1128, 1146, 1157, 1197, 1202, 1243, 1246, 1250, 1256, 1264, 1276, 1297, 1316, 1334, 1346, 1392, 1418, 1435, 1470, 1480, 1492, 1497, 1503, 1517, 1558, 1627, 1664, 1781, 3039, 3040, 3069, 3075, 3076, 3106, 3127, 3128, 3139, 3159, 3174, 3176, 3194, 3207, 3808
Zero-point energy: 660 kJ/mol
Entropy at 298.15 K (vibrations below 60 cm^-1 counted as 60): 503.0 J/(mol K)
Rotational constants (GHz): 1.011, 0.405, 0.322

### NC(=O)[C@@H]1CCC[C@@H]([N+](=O)[O-])C1, C7H12N2O3

24
NC(=O)[C@@H]1CCC[C@@H]([N+](=O)[O-])C1 C7H12N2O3
H 0.4727 -0.9414 4.1201
N -1.9569 -0.3722 -1.4694
C -1.0851 0.8088 -1.0750
O -2.2221 -0.4785 -2.6557
N 0.3003 -1.0763 3.1405
C 0.5602 -0.0450 2.2958
C -0.7920 0.8144 0.4124
H -1.7020 1.6637 -1.3488
H -1.7187 0.7381 0.9790
H -0.2889 -1.2505 0.7333
H -0.3423 1.7819 0.6450
C 0.1803 0.7819 -1.9222
H 2.0168 -0.3192 -2.1017
H -0.0896 0.7077 -2.9729
C 1.4559 -0.2434 -0.0187
H 0.6309 -1.3120 -1.7008
O 1.0736 0.9922 2.6722
H 2.1233 -1.0541 0.2766
H -0.2225 -1.8758 2.8405
C 1.1094 -0.3489 -1.4990
H 0.6801 1.7412 -1.7730
O -2.3549 -1.1309 -0.5982
H 1.9800 0.6948 0.1773
C 0.1916 -0.2767 0.8425

Vibrational wavenumbers, cm⁻¹: 22, 33, 82, 130, 168, 220, 246, 278, 306, 335, 384, 431, 488, 517, 565, 594, 616, 648, 761, 771, 797, 850, 878, 898, 915, 937, 958, 1034, 1064, 1076, 1094, 1121, 1143, 1175, 1220, 1259, 1285, 1305, 1337, 1346, 1357, 1376, 1384, 1394, 1397, 1406, 1444, 1478, 1489, 1500, 1508, 1601, 1628, 1763, 3026, 3040, 3052, 3055, 3064, 3089, 3093, 3095, 3114, 3124, 3606, 3748
Zero-point energy: 527 kJ/mol
Entropy at 298.15 K (vibrations below 60 cm^-1 counted as 60): 440.9 J/(mol K)
Rotational constants (GHz): 1.696, 0.625, 0.541

### NC(=O)[C@@H]1CCC[C@H]([N+](=O)[O-])C1, C7H12N2O3

24
NC(=O)[C@@H]1CCC[C@H]([N+](=O)[O-])C1 C7H12N2O3
H 1.0682 0.2006 -1.2945
H 0.1954 -0.8925 1.4131
H 0.2805 1.7030 1.2473
H -1.0813 1.5688 -1.4747
O 1.6526 3.4203 0.4651
H -1.1849 -1.0350 -1.2901
C -1.1347 1.6016 -0.3863
H -1.7784 -1.7525 0.2009
O 1.1093 -2.4321 -1.3145
H -1.6183 2.5369 -0.1028
C -1.9187 0.4037 0.1410
H 2.0107 0.2803 0.1966
C 0.8968 -2.2066 -0.1392
H 1.0904 -2.8745 1.8107
H -2.9246 0.4136 -0.2775
C 0.2153 -0.9293 0.3189
H -2.0274 0.4870 1.2264
C 0.2781 1.5596 0.1684
C -1.2227 -0.9066 -0.2065
H 1.6864 -3.9394 0.5823
N 1.0742 2.7213 -0.3543
O 1.1070 2.8826 -1.5637
C 0.9977 0.2739 -0.2091
N 1.2286 -3.0848 0.8422

Vibrational wavenumbers, cm⁻¹: 12, 20, 94, 117, 141, 162, 236, 255, 295, 305, 325, 379, 478, 518, 541, 588, 635, 727, 748, 766, 810, 862, 892, 904, 928, 962, 969, 1032, 1062, 1090, 1094, 1117, 1155, 1176, 1228, 1262, 1286, 1301, 1310, 1336, 1357, 1378, 1383, 1385, 1393, 1412, 1438, 1494, 1496, 1500, 1516, 1610, 1628, 1767, 3018, 3026, 3043, 3052, 3055, 3089, 3093, 3096, 3109, 3120, 3609, 3752
Zero-point energy: 526 kJ/mol
Entropy at 298.15 K (vibrations below 60 cm^-1 counted as 60): 449.0 J/(mol K)
Rotational constants (GHz): 1.596, 0.553, 0.482